Computed proton affinities (isolated molecules, 298.15 K, ±0.5 kcal/mol)

CSc1ncccc1S:

| ion formed | atom | proton affinity (kcal/mol) |
| --- | --- | --- |
| CSc1[nH+]cccc1S | N | 221.7 |
| C[SH+]c1ncccc1S | S | 198.1 |
| CSc1ncccc1[SH2+] | S | 189.9 |

N#CCNC(=O)NCN:

| ion formed | atom | proton affinity (kcal/mol) |
| --- | --- | --- |
| N#CCNC(=O)NC[NH3+] | N | 219.0 |
| N#CCNC(=[OH+])NCN | O | 217.5 |

C=C(C)C(=C)C1CO1:

| ion formed | atom | proton affinity (kcal/mol) |
| --- | --- | --- |
| C=C(C)C(=C)C1C[OH+]1 | O | 193.9 |